**Reaction thermochemistry (calculated, gas phase, 298.15 K, ±0.7 kcal/mol)**

reaction                                                                                      type                                reaction enthalpy (kcal/mol)  ΔG (kcal/mol)
CC(=O)NCNC(=O)CS(C)=O + chlorine (ClCl) ⇌ CC(=O)NCNC(=O)C(Cl)S(C)=O + hydrogen chloride (Cl)  chlorination of a saturated carbon  -25.3                         -23.8
CC(=O)NCNC(=O)CS(C)=O + water (O) ⇌ acetic acid (CC(=O)O) + CS(=O)CC(=O)NCN                   hydrolysis of the C(=O)-N bond      4.8                           3.3
CC(=O)NCNC(=O)CS(C)=O + methane (C) ⇌ ethane (CC) + CS(=O)CC(=O)NCNC=O                        exchange of groups with methane     8.4                           8.5
CC(=O)NCOC(F)(F)F + methane (C) ⇌ ethane (CC) + O=CNCOC(F)(F)F                                exchange of groups with methane     9.9                           9.6
CC(=O)NCOC(F)(F)F + water (O) ⇌ acetic acid (CC(=O)O) + NCOC(F)(F)F                           hydrolysis of the C(=O)-N bond      0.6                           -0.8
CC(=O)NCOC(F)(F)F + chlorine (ClCl) ⇌ CC(=O)NC(Cl)OC(F)(F)F + hydrogen chloride (Cl)          chlorination of a saturated carbon  -27.2                         -26.6
CC(=O)NCOC(F)(F)F + chlorine (ClCl) ⇌ O=C(CCl)NCOC(F)(F)F + hydrogen chloride (Cl)            chlorination of a saturated carbon  -26.6                         -24.9
CC(=O)NC[SiH3] + chlorine (ClCl) ⇌ CC(=O)NC([SiH3])Cl + hydrogen chloride (Cl)                chlorination of a saturated carbon  -31.5                         -30.1
CC(=O)NC[SiH3] + water (O) ⇌ acetic acid (CC(=O)O) + NC[SiH3]                                 hydrolysis of the C(=O)-N bond      5.7                           4.8
CC(=O)NC[SiH3] + chlorine (ClCl) ⇌ O=C(CCl)NC[SiH3] + hydrogen chloride (Cl)                  chlorination of a saturated carbon  -27.2                         -26.1
CC(=O)NC[SiH3] + methane (C) ⇌ ethane (CC) + O=CNC[SiH3]                                      exchange of groups with methane     8.8                           8.6
CC(=O)NCc1ccc(C#N)cc1 + chlorine (ClCl) ⇌ CC(=O)NCc1ccc(C#N)cc1Cl + hydrogen chloride (Cl)    chlorination of the aromatic ring   -29.4                         -28.6
CC(=O)NCc1ccc(C#N)cc1 + chlorine (ClCl) ⇌ N#Cc1ccc(CNC(=O)CCl)cc1 + hydrogen chloride (Cl)    chlorination of a saturated carbon  -26.8                         -25.4
CC(=O)NCc1ccc(C#N)cc1 + water (O) ⇌ acetic acid (CC(=O)O) + N#Cc1ccc(CN)cc1                   hydrolysis of the C(=O)-N bond      5.5                           4.0
CC(=O)NCc1ccc(C#N)cc1 + methane (C) ⇌ hydrogen cyanide (C#N) + CC(=O)NCc1ccc(C)cc1            exchange of groups with methane     9.1                           8.0